## Bond dissociation enthalpies of CSc1ccc(N[N+](=O)[O-])o1 (calculated, isolated molecules, 298.15 K, ±0.5 kcal/mol)

bond	radicals formed	bond dissociation enthalpy (kcal/mol)
C-H	CSc1c[c]c(N[N+](=O)[O-])o1 + hydrogen atom, [H]	120.7
C-H	CSc1[c]cc(N[N+](=O)[O-])o1 + hydrogen atom, [H]	120.7
C-N	CSc1cc[c]o1 + [NH][N+](=O)[O-]	109.4
C-H	[CH2]Sc1ccc(N[N+](=O)[O-])o1 + hydrogen atom, [H]	96.0
C-S	C[S] + O=[N+]([O-])Nc1cc[c]o1	93.9
N-H	CSc1ccc([N][N+](=O)[O-])o1 + hydrogen atom, [H]	79.2
C-S	methyl radical, [CH3] + O=[N+]([O-])Nc1ccc([S])o1	60.1
N-N	CSc1ccc([NH])o1 + O=[N+][O-]	21.5